**Isomers, computed (isolated molecules, 298.15 K)**

C17H21Cl (±1.2 kJ/mol):

isomer	relative enthalpy (kJ/mol)
C=C[C@H](C[C@H](C=C)C1CCC1)c1ccc(Cl)cc1	0
C=C[C@@H](C[C@H](C=C)C1CCC1)c1ccc(Cl)cc1	7

C5H8FN2P (±1.7 kJ/mol):

isomer	relative enthalpy (kJ/mol)
CP(C)c1ncc(F)[nH]1	0
CP(C)c1cc(F)[nH]n1	50

C4H11BN2O3 (±1.9 kJ/mol):

isomer	relative enthalpy (kJ/mol)
NC[C@@H](CB(O)O)C(N)=O	0
NC[C@@H](CC(N)=O)B(O)O	4
CO/C(CB(O)O)=N/CN	110
CN(C)C/C(=N\O)B(O)O	262

C4H6N2O3 (±0.8 kJ/mol):

isomer	relative enthalpy (kJ/mol)
CC(=O)/C=N/C[N+](=O)[O-]	0
CC(=O)/C=N\C[N+](=O)[O-]	14

C16H12N4O2 (±4 kJ/mol):

isomer	relative enthalpy (kJ/mol)
O=Cc1nnc(/C=C\C(=O)Nc2ccc3ccccc3c2)[nH]1	0
O=C(c1nnno1)N(/C=C/c1ccccc1)c1ccccc1	236
COC#Cc1nnnc2ccc([C@@H](O)c3ccccc3)nc12	408

C13H15N7O (±1.3 kJ/mol):

isomer	relative enthalpy (kJ/mol)
O=C(N[C@@H]1CNCC[C@@H]2N[C@@H]21)c1ncnc2ccnnc12	0
O=C(N[C@@H]1CNCC[C@H]2N[C@@H]12)c1ncnc2ccnnc12	6
O=C(N[C@@H]1CNCC[C@H]2N[C@H]12)c1ncnc2ccnnc12	61
O=C(N[C@@H]1CNCC[C@@H]2N[C@H]21)c1ncnc2ccnnc12	61